Isomers, computed (gas phase, 298.15 K)

C11H19NO (±0.01 eV)

isomer: ΔH relative to the lowest isomer listed (eV)
C[C@H](C1CC1)[C@@H]1C[C@H]2CCN[C@H]2O1: 0.000
C[C@H](C1CC1)[C@@H]1C[C@H]2CCN[C@@H]2O1: 0.689
C[C@H](C1CC1)[C@H]1C[C@H]2CCN[C@@H]2O1: 0.703
C[C@H](C1CC1)[C@H]1C[C@@H]2CCN[C@H]2O1: 0.735

C12H16N4S (±0.012 eV)

CN[C@H]1C[C@@H]1C#Cn1cnc2c1SCCCN2: 0.000
CN[C@H]1C[C@H]1C#Cn1cnc2c1SCCCN2: 0.008

C4H6F3NS2 (±0.009 eV)

N[C@H]1SCS[C@@H]1C(F)(F)F: 0.000
N[C@H]1SCS[C@H]1C(F)(F)F: 0.101

C7H13F3Si (±0.02 eV)

C/C(=C\C(F)(F)F)[Si](C)(C)C: 0.000
FC(F)(F)[C@@H]1CC[C@@H]([SiH3])CC1: 0.386

C18H27N3O2 (±0.014 eV)

C[C@]1(CCCc2cnccn2)CO[C@H]2CC[C@H](/C=N/O)C[C@@H]2C1: 0.000
C[C@]1(CCCc2cnccn2)CO[C@H]2CC[C@H](/C=N/O)C[C@H]2C1: 0.218
C[C@]1(CCCc2cnccn2)CO[C@H]2CC[C@@H](/C=N\O)C[C@@H]2C1: 0.235
C[C@]1(CCCc2cnccn2)CO[C@H]2CC[C@@H](/C=N\O)C[C@H]2C1: 0.328

C5H9ClN2O (±0.008 eV)

C/N=C(/CCl)NC(C)=O: 0.000
C/N=C(\CCl)NC(C)=O: 0.027